Conformers of CS[C@H]1CC[C@@H]([Si](C)(C)C)CC1 (calculated, gas phase, atoms numbered as in the SMILES, hydrogens last, ±0.4 kJ/mol)

| conformer | shape | ΔE (kJ/mol) |
| --- | --- | --- |
| 1 | C1-S2-C3-C4 67°; C5-C6-Si7-C8 -65°; S2 on C3 equatorial; Si7 on C6 axial | 0.00 |
| 2 | C1-S2-C3-C4 -62°; C5-C6-Si7-C8 -167°; S2 on C3 equatorial; Si7 on C6 axial | 1.02 |
| 3 | C1-S2-C3-C4 166°; C5-C6-Si7-C8 -66° | 12.87 |
| 4 | C1-S2-C3-C4 73°; C5-C6-Si7-C8 -170° | 13.29 |
| 5 | C1-S2-C3-C4 -56°; C5-C6-Si7-C8 69° | 15.96 |